Computed conformers (gas phase, atoms numbered as in the SMILES, hydrogens last, ±0.004 eV):

CS(=O)(=O)C/C=C\O:

{"conformer": "1", "shape": "C1-S2-C5-C6 53°; S2-C5-C6-C7 70°; C6-C7-O8-H16 -25°; hydrogen bond O8-H···O4 1.82 Å", "energy_above_the_lowest_ev": 0.000}
{"conformer": "2", "shape": "C1-S2-C5-C6 -179°; S2-C5-C6-C7 -74°; C6-C7-O8-H16 29°; hydrogen bond O8-H···O4 1.84 Å", "energy_above_the_lowest_ev": 0.062}
{"conformer": "3", "shape": "C1-S2-C5-C6 -64°; S2-C5-C6-C7 105°; C6-C7-O8-H16 174°", "energy_above_the_lowest_ev": 0.150}
{"conformer": "4", "shape": "C1-S2-C5-C6 -63°; S2-C5-C6-C7 111°; C6-C7-O8-H16 5°", "energy_above_the_lowest_ev": 0.212}
{"conformer": "5", "shape": "C1-S2-C5-C6 177°; S2-C5-C6-C7 113°; C6-C7-O8-H16 -175°", "energy_above_the_lowest_ev": 0.234}

CS(=O)(=O)C/C=C/S:

{"conformer": "1", "shape": "C1-S2-C5-C6 64°; S2-C5-C6-C7 -116°; C6-C7-S8-H16 -1°", "energy_above_the_lowest_ev": 0.000}
{"conformer": "2", "shape": "C1-S2-C5-C6 -63°; S2-C5-C6-C7 114°; C6-C7-S8-H16 -165°", "energy_above_the_lowest_ev": 0.020}
{"conformer": "3", "shape": "C1-S2-C5-C6 56°; S2-C5-C6-C7 78°; C6-C7-S8-H16 -169°", "energy_above_the_lowest_ev": 0.056}
{"conformer": "4", "shape": "C1-S2-C5-C6 -55°; S2-C5-C6-C7 -76°; C6-C7-S8-H16 0°", "energy_above_the_lowest_ev": 0.056}
{"conformer": "5", "shape": "C1-S2-C5-C6 174°; S2-C5-C6-C7 107°; C6-C7-S8-H16 3°", "energy_above_the_lowest_ev": 0.063}

CS(=O)(=O)C/C=C/c1ccc(C(F)(F)F)cc1:

{"conformer": "1", "shape": "C1-S2-C5-C6 -67°; S2-C5-C6-C7 117°; C6-C7-C8-C9 16°; C10-C11-C12-F13 100°", "energy_above_the_lowest_ev": 0.000}
{"conformer": "2", "shape": "C1-S2-C5-C6 54°; S2-C5-C6-C7 80°; C6-C7-C8-C9 -14°; C10-C11-C12-F13 60°", "energy_above_the_lowest_ev": 0.054}
{"conformer": "3", "shape": "C1-S2-C5-C6 54°; S2-C5-C6-C7 79°; C6-C7-C8-C9 162°; C10-C11-C12-F13 86°", "energy_above_the_lowest_ev": 0.055}
{"conformer": "4", "shape": "C1-S2-C5-C6 174°; S2-C5-C6-C7 109°; C6-C7-C8-C9 -161°; C10-C11-C12-F13 49°", "energy_above_the_lowest_ev": 0.058}
{"conformer": "5", "shape": "C1-S2-C5-C6 -174°; S2-C5-C6-C7 -103°; C6-C7-C8-C9 14°; C10-C11-C12-F13 -27°", "energy_above_the_lowest_ev": 0.062}

CS(=O)(=O)C/C=C\c1ccc(C(F)(F)F)cc1:

{"conformer": "1", "shape": "C1-S2-C5-C6 175°; S2-C5-C6-C7 112°; C6-C7-C8-C9 134°; C10-C11-C12-F13 22°", "energy_above_the_lowest_ev": 0.000}
{"conformer": "2", "shape": "C1-S2-C5-C6 175°; S2-C5-C6-C7 113°; C6-C7-C8-C9 -48°; C10-C11-C12-F13 135°", "energy_above_the_lowest_ev": 0.001}
{"conformer": "3", "shape": "C1-S2-C5-C6 -67°; S2-C5-C6-C7 112°; C6-C7-C8-C9 -131°; C10-C11-C12-F13 -23°", "energy_above_the_lowest_ev": 0.020}
{"conformer": "4", "shape": "C1-S2-C5-C6 -67°; S2-C5-C6-C7 112°; C6-C7-C8-C9 50°; C10-C11-C12-F13 -16°", "energy_above_the_lowest_ev": 0.021}
{"conformer": "5", "shape": "C1-S2-C5-C6 67°; S2-C5-C6-C7 -116°; C6-C7-C8-C9 -48°; C10-C11-C12-F13 -53°", "energy_above_the_lowest_ev": 0.021}

CS(=O)(=O)C/C=C/c1ccccc1:

{"conformer": "1", "shape": "C1-S2-C5-C6 -64°; S2-C5-C6-C7 117°; C6-C7-C8-C9 6°", "energy_above_the_lowest_ev": 0.000}
{"conformer": "2", "shape": "C1-S2-C5-C6 53°; S2-C5-C6-C7 84°; C6-C7-C8-C9 -11°", "energy_above_the_lowest_ev": 0.062}
{"conformer": "3", "shape": "C1-S2-C5-C6 -54°; S2-C5-C6-C7 -87°; C6-C7-C8-C9 165°", "energy_above_the_lowest_ev": 0.068}
{"conformer": "4", "shape": "C1-S2-C5-C6 176°; S2-C5-C6-C7 112°; C6-C7-C8-C9 21°", "energy_above_the_lowest_ev": 0.074}

CS(=O)(=O)C/C=C\c1ccccc1:

{"conformer": "1", "shape": "C1-S2-C5-C6 -66°; S2-C5-C6-C7 113°; C6-C7-C8-C9 -132°", "energy_above_the_lowest_ev": 0.000}
{"conformer": "2", "shape": "C1-S2-C5-C6 176°; S2-C5-C6-C7 113°; C6-C7-C8-C9 135°", "energy_above_the_lowest_ev": 0.010}
{"conformer": "3", "shape": "C1-S2-C5-C6 58°; S2-C5-C6-C7 108°; C6-C7-C8-C9 -44°", "energy_above_the_lowest_ev": 0.014}
{"conformer": "4", "shape": "C1-S2-C5-C6 67°; S2-C5-C6-C7 -128°; C6-C7-C8-C9 -134°", "energy_above_the_lowest_ev": 0.040}